# Computed bonds broken and formed (gas phase, 298.15 K, bond dissociation enthalpies in kJ/mol, ±2 kJ/mol)

CON1CCOC(N)C1 + C (methane) → CC (ethane) + NC1CN(O)CCO1
Broken: C-O in CON1CCOC(N)C1 229.4, C-H in C (methane) 438.0
Formed: C-C in CC (ethane) 376.5, O-H in NC1CN(O)CCO1 315.9
ΔH = 667.4 - 692.4 = -25.0 kJ/mol

[C-]#[N+]Cc1ccccc1 + ClCl (chlorine) → [C-]#[N+]C(Cl)c1ccccc1 + Cl (hydrogen chloride)
Broken: C-H in [C-]#[N+]Cc1ccccc1 342.0, Cl-Cl in ClCl (chlorine) 242.0
Formed: C-Cl in [C-]#[N+]C(Cl)c1ccccc1 260.6, H-Cl in Cl (hydrogen chloride) 431.1
ΔH = 584.0 - 691.7 = -107.7 kJ/mol